Reaction enthalpies from bond strengths, computed (isolated molecules, 298.15 K, bond dissociation enthalpies in kcal/mol, ±0.5 kcal/mol):

CS(=O)(=O)CO + hydrogen peroxide, OO -> methanol, CO + O=S(=O)(O)CO
Broken: C-S in CS(=O)(=O)CO 72.1, O-O in hydrogen peroxide, OO 50.1
Formed: C-O in methanol, CO 91.8, S-O in O=S(=O)(O)CO 89.2
ΔH = 122.2 - 181.0 = -58.8 kcal/mol